Relaxed molecules, calculated positions (Å). Atoms in the order of the SMILES, hydrogens last

atom x y z
C1 -2.030 0.232 -2.999
C2 -1.239 0.681 -1.769
C3 0.241 0.787 -2.114
C4 -1.761 2.039 -1.297
C5 -1.471 -0.324 -0.659
C6 -0.540 -1.022 -0.068
C7 0.418 -1.691 0.535
C8 1.143 -1.205 1.717
C9 2.135 -1.988 2.301
C10 2.813 -1.508 3.416
N11 2.574 -0.321 3.978
C12 1.619 0.425 3.410
C13 0.887 0.038 2.299
H14 -1.678 -0.736 -3.353
H15 -1.914 0.957 -3.805
H16 -3.093 0.147 -2.770
H17 0.386 1.526 -2.904
H18 0.825 1.095 -1.247
H19 0.631 -0.168 -2.463
H20 -2.812 1.979 -1.017
H21 -1.664 2.778 -2.094
H22 -1.197 2.393 -0.433
H23 -2.504 -0.462 -0.345
H24 0.709 -2.662 0.148
H25 2.379 -2.961 1.897
H26 3.585 -2.107 3.880
H27 1.432 1.385 3.873
H28 0.127 0.689 1.890

Bonds of each atom but hydrogen, with their lengths:
C1: C2 1.530, H14 1.089, H15 1.090, H16 1.091
C2: C1 1.530, C3 1.523, C4 1.530, C5 1.515
C3: C2 1.523, H17 1.091, H18 1.090, H19 1.089
C4: C2 1.530, H20 1.089, H21 1.091, H22 1.091
C5: C2 1.515, C6 1.305, H23 1.088
C6: C5 1.305, C7 1.315
C7: C6 1.315, C8 1.469, H24 1.085
C8: C7 1.469, C9 1.392, C13 1.396
C9: C8 1.392, C10 1.390, H25 1.081
C10: C9 1.390, N11 1.335, H26 1.082
N11: C10 1.335, C12 1.338
C12: N11 1.338, C13 1.386, H27 1.082
C13: C8 1.396, C12 1.386, H28 1.081

Double bonds: C5=C6, C6=C7
Aromatic bonds: C8:C9, C8:C13, C9:C10, C10:N11, N11:C12, C12:C13

SMILES: CC(C)(C)C=C=Cc1ccncc1

atom x y z
C1 -1.619 2.171 -0.802
C2 -0.394 2.330 0.104
C3 -0.029 3.812 0.216
C4 -0.689 1.753 1.483
C5 0.749 1.622 -0.562
N6 1.319 0.631 -0.007
O7 2.359 0.160 -0.854
C8 2.830 -1.075 -0.506
O9 3.748 -1.513 -1.138
C10 2.125 -1.814 0.605
C11 0.733 -2.243 0.202
C12 -0.327 -2.132 1.099
C13 -1.605 -2.545 0.739
C14 -1.838 -3.070 -0.527
C15 -0.785 -3.183 -1.428
C16 0.494 -2.774 -1.065
H17 -2.463 2.717 -0.381
H18 -1.425 2.565 -1.800
H19 -1.897 1.120 -0.894
H20 -0.867 4.368 0.637
H21 0.835 3.953 0.865
H22 0.202 4.237 -0.762
H23 0.176 1.841 2.139
H24 -1.521 2.296 1.931
H25 -0.956 0.699 1.414
H26 1.074 1.964 -1.544
H27 2.746 -2.683 0.816
H28 2.071 -1.188 1.492
H29 -0.151 -1.715 2.081
H30 -2.418 -2.457 1.447
H31 -2.831 -3.391 -0.810
H32 -0.956 -3.592 -2.415
H33 1.310 -2.866 -1.771

Bonds of each atom but hydrogen, with their lengths:
C1: C2 1.532, H17 1.090, H18 1.090, H19 1.091
C2: C1 1.532, C3 1.530, C4 1.524, C5 1.500
C3: C2 1.530, H20 1.090, H21 1.090, H22 1.091
C4: C2 1.524, H23 1.089, H24 1.090, H25 1.089
C5: C2 1.500, N6 1.271, H26 1.089
N6: C5 1.271, O7 1.422
O7: N6 1.422, C8 1.367
C8: O7 1.367, O9 1.197, C10 1.509
O9: C8 1.197
C10: C8 1.509, C11 1.511, H27 1.089, H28 1.087
C11: C10 1.511, C12 1.393, C16 1.394
C12: C11 1.393, C13 1.390, H29 1.081
C13: C12 1.390, C14 1.390, H30 1.082
C14: C13 1.390, C15 1.390, H31 1.081
C15: C14 1.390, C16 1.391, H32 1.082
C16: C11 1.394, C15 1.391, H33 1.083

Double bonds: C5=N6, C8=O9
Aromatic bonds: C11:C12, C11:C16, C12:C13, C13:C14, C14:C15, C15:C16

SMILES: CC(C)(C)/C=N/OC(=O)Cc1ccccc1

atom x y z
C1 1.771 1.327 -2.440
C2 2.049 0.082 -2.057
C3 2.676 -0.283 -0.748
C4 1.724 -1.088 0.129
N5 0.544 -0.309 0.435
C6 -0.221 -0.576 1.511
O7 0.047 -1.413 2.358
C8 -1.512 0.243 1.602
N9 -1.446 1.442 0.779
C10 -2.633 -0.666 1.180
C11 -3.408 -0.483 0.113
H12 1.296 1.534 -3.388
H13 2.021 2.174 -1.812
H14 1.781 -0.744 -2.709
H15 3.570 -0.886 -0.920
H16 2.982 0.621 -0.219
H17 2.195 -1.362 1.070
H18 1.447 -2.018 -0.377
H19 0.167 0.331 -0.247
H20 -1.635 0.449 2.671
H21 -2.359 1.876 0.731
H22 -0.822 2.115 1.202
H23 -2.765 -1.535 1.812
H24 -3.280 0.358 -0.553
H25 -4.188 -1.192 -0.125

Bonds of each atom but hydrogen, with their lengths:
C1: C2 1.332, H12 1.080, H13 1.084
C2: C1 1.332, C3 1.497, H14 1.086
C3: C2 1.497, C4 1.524, H15 1.092, H16 1.091
C4: C3 1.524, N5 1.447, H17 1.087, H18 1.094
N5: C4 1.447, C6 1.347, H19 1.008
C6: N5 1.347, O7 1.221, C8 1.532
O7: C6 1.221
C8: C6 1.532, N9 1.456, C10 1.504, H20 1.096
N9: C8 1.456, H21 1.012, H22 1.011
C10: C8 1.504, C11 1.331, H23 1.083
C11: C10 1.331, H24 1.080, H25 1.081

Double bonds: C1=C2, C6=O7, C10=C11

SMILES: C=CCCNC(=O)[C@@H](N)C=C

atom x y z
C1 -1.875 -0.070 2.679
C2 -0.393 -0.369 2.633
C3 0.547 0.825 2.869
O4 0.742 1.607 3.756
N5 1.127 0.653 1.632
C6 0.289 -0.466 1.245
O7 -0.612 -0.206 0.202
C8 -0.096 -0.147 -1.064
C9 -1.022 0.090 -2.079
C10 -0.596 0.171 -3.394
C11 0.752 0.017 -3.713
C12 1.666 -0.216 -2.698
C13 1.254 -0.299 -1.368
H14 -2.455 -0.933 2.359
H15 -2.125 0.769 2.034
H16 -2.158 0.180 3.700
H17 -0.132 -1.210 3.275
H18 1.842 1.170 1.149
H19 0.838 -1.385 1.037
H20 -2.062 0.206 -1.814
H21 -1.320 0.355 -4.175
H22 1.081 0.082 -4.739
H23 2.715 -0.338 -2.930
H24 1.988 -0.486 -0.598

Bonds of each atom but hydrogen, with their lengths:
C1: C2 1.513, H14 1.088, H15 1.087, H16 1.089
C2: C1 1.513, C3 1.538, C6 1.550, H17 1.090
C3: C2 1.538, O4 1.198, N5 1.377
O4: C3 1.198
N5: C3 1.377, C6 1.451, H18 1.006
C6: C2 1.550, N5 1.451, O7 1.403, H19 1.091
O7: C6 1.403, C8 1.368
C8: O7 1.368, C9 1.394, C13 1.392
C9: C8 1.394, C10 1.385, H20 1.079
C10: C9 1.385, C11 1.394, H21 1.081
C11: C10 1.394, C12 1.386, H22 1.079
C12: C11 1.386, C13 1.395, H23 1.081
C13: C8 1.392, C12 1.395, H24 1.080

Double bond: C3=O4
Aromatic bonds: C8:C9, C8:C13, C9:C10, C10:C11, C11:C12, C12:C13

SMILES: C[C@@H]1C(=O)N[C@@H]1Oc1ccccc1

atom x y z
C1 2.252 -2.921 2.554
O2 2.185 -1.515 2.695
C3 1.676 -0.815 1.648
C4 1.598 0.566 1.822
C5 1.091 1.362 0.809
C6 0.655 0.811 -0.397
C7 0.055 1.681 -1.474
N8 -1.398 1.571 -1.585
C9 -2.129 1.956 -0.398
C10 -1.863 0.466 -2.270
C11 -2.981 -0.217 -1.997
Br12 -3.550 -1.607 -3.140
C13 0.744 -0.568 -0.556
C14 1.247 -1.386 0.452
H15 2.904 -3.205 1.726
H16 2.664 -3.295 3.485
H17 1.261 -3.349 2.397
H18 1.938 0.992 2.755
H19 1.035 2.434 0.955
H20 0.474 1.428 -2.449
H21 0.294 2.726 -1.272
H22 -3.169 2.142 -0.662
H23 -2.094 1.190 0.385
H24 -1.700 2.875 -0.004
H25 -1.257 0.181 -3.122
H26 -3.643 -0.034 -1.169
H27 0.412 -1.026 -1.479
H28 1.302 -2.451 0.291

Bonds of each atom but hydrogen, with their lengths:
C1: O2 1.415, H15 1.091, H16 1.085, H17 1.091
O2: C1 1.415, C3 1.358
C3: O2 1.358, C4 1.394, C14 1.393
C4: C3 1.394, C5 1.384, H18 1.081
C5: C4 1.384, C6 1.396, H19 1.083
C6: C5 1.396, C7 1.509, C13 1.391
C7: C6 1.509, N8 1.461, H20 1.091, H21 1.091
N8: C7 1.461, C9 1.446, C10 1.381
C9: N8 1.446, H22 1.089, H23 1.096, H24 1.088
C10: N8 1.381, C11 1.338, H25 1.084
C11: C10 1.338, Br12 1.887, H26 1.076
Br12: C11 1.887
C13: C6 1.391, C14 1.392, H27 1.083
C14: C3 1.393, C13 1.392, H28 1.079

Double bond: C10=C11
Aromatic bonds: C3:C4, C3:C14, C4:C5, C5:C6, C6:C13, C13:C14

SMILES: COc1ccc(CN(C)/C=C/Br)cc1

atom x y z
N1 1.385 -3.743 -4.397
C2 1.061 -2.946 -3.623
C3 0.666 -1.956 -2.662
C4 0.900 -2.172 -1.302
C5 0.526 -1.210 -0.379
C6 -0.086 -0.025 -0.794
C7 -0.463 1.018 0.217
C8 0.700 1.661 0.984
C9 0.062 2.153 2.289
C10 -0.931 1.055 2.660
S11 -0.038 -0.294 3.499
C12 -1.396 0.502 1.318
O13 -2.347 -0.219 1.156
C14 -0.325 0.174 -2.151
C15 0.049 -0.781 -3.087
H16 1.373 -3.089 -0.981
H17 0.705 -1.381 0.675
H18 -1.035 1.807 -0.283
H19 1.459 0.908 1.196
H20 1.171 2.463 0.420
H21 0.792 2.345 3.073
H22 -0.490 3.078 2.113
H23 -1.765 1.379 3.275
H24 -1.030 -1.190 3.408
H25 -0.806 1.085 -2.481
H26 -0.136 -0.623 -4.140

Bonds of each atom but hydrogen, with their lengths:
N1: C2 1.157
C2: N1 1.157, C3 1.435
C3: C2 1.435, C4 1.397, C15 1.394
C4: C3 1.397, C5 1.385, H16 1.081
C5: C4 1.385, C6 1.397, H17 1.083
C6: C5 1.397, C7 1.501, C14 1.392
C7: C6 1.501, C8 1.534, C12 1.533, H18 1.095
C8: C7 1.534, C9 1.534, H19 1.090, H20 1.088
C9: C8 1.534, C10 1.526, H21 1.088, H22 1.091
C10: C9 1.526, S11 1.822, C12 1.524, H23 1.086
S11: C10 1.822, H24 1.340
C12: C7 1.533, C10 1.524, O13 1.204
O13: C12 1.204
C14: C6 1.392, C15 1.389, H25 1.082
C15: C3 1.394, C14 1.389, H26 1.081

Double bond: C12=O13
Triple bond: N1#C2
Aromatic bonds: C3:C4, C3:C15, C4:C5, C5:C6, C6:C14, C14:C15

SMILES: N#Cc1ccc([C@@H]2CC[C@H](S)C2=O)cc1